Computed enthalpies of isomers (isolated molecules, 298.15 K)

C10H13NO2S (±0.6 kcal/mol)

isomer: ΔH relative to the lowest isomer listed (kcal/mol)
CSCN(C=O)COc1ccccc1: 0.0
C[S@@](=O)C[C@H](Cc1ccccc1)N=O: 58.5
Cc1ccc([C@@H](C[S@@](C)=O)N=O)cc1: 58.2
COc1ccc(CN(C=O)CS)cc1: 0.2
C[S@@](=O)C[C@H](CC=O)c1ccncc1: 17.4
C[S@@](=O)[C@@H](CCc1ccccc1)N=O: 61.6
COc1ccc([C@@H](CSC)N=O)cc1: 55.7
Cc1ccc(C[C@@H](N=O)[S@@](C)=O)cc1: 59.4

C8H10N2OSi (±0.2 kcal/mol)

O=C1N[C@@H]([SiH3])[C@@H]1c1ccncc1: 0.0
O=C1N[C@@H]([SiH3])[C@H]1c1ccncc1: 0.0

C8H12N10O5 (±0.3 kcal/mol)

Nc1nc(N)c([N+](=O)[O-])c([C@@H](c2nnn[nH]2)[C@H](NO)OCO)n1: 1.8
Nc1nc(N)c([N+](=O)[O-])c([C@@H](c2nnn[nH]2)[C@@H](NO)OCO)n1: 0.0

C16H16O2 (±0.3 kcal/mol)

C=CO[C@@H](/C=C\c1ccc(C)cc1)c1ccco1: 0.4
C=CO[C@@H](/C=C/c1ccc(C)cc1)c1ccco1: 0.0

C12H13N5O2S (±0.3 kcal/mol)

O=C([C@@H]1CC[C@H](Sc2cccnc2)CO1)n1cnnn1: 0.3
O=C([C@@H]1CC[C@@H](Sc2cccnc2)CO1)n1cnnn1: 0.0

C7H12N2O4 (±0.6 kcal/mol)

COC(=O)C1CCN([N+](=O)[O-])CC1: 98.1
CC(=O)NCNC(=O)COC(C)=O: 0.0
COC(=O)[C@@H]1CCC[C@@H]([N+](=O)[O-])N1: 83.4
CC(=O)NCC(=O)[C@@H](O)NC(C)=O: 9.9
COCCC(=O)O/N=C\NC(C)=O: 61.3
CC(=O)N[C@@H]1CCC[C@@H]([N+](=O)[O-])O1: 80.6

C9H15N3O2S2 (±0.3 kcal/mol)

NS(=O)(=O)[C@@H]1CCN[C@H]1NCc1ccsc1: 0.0
NS(=O)(=O)[C@@H]1CCN[C@@H]1NCc1ccsc1: 0.8

C12H12F3NO5S (±0.3 kcal/mol)

CS(=O)(=O)c1cnc(O)cc1OC(=O)[C@H]1C[C@@H](C(F)(F)F)C1: 0.6
CS(=O)(=O)c1cnc(O)cc1OC(=O)[C@H]1C[C@H](C(F)(F)F)C1: 0.0